## Electron affinities of radicals, calculated (isolated molecules, 298.15 K, ±1.8 kJ/mol)

| radical | anion | electron affinity (kJ/mol) |
| --- | --- | --- |
| CCC(O)C[NH] | CCC(O)C[NH-] | 127.7 |
| CCC([O])CN | CCC([O-])CN | 212.0 |
| CCC([O])CF | CCC([O-])CF | 222.8 |
| CCC(O)C[O] | CCC(O)C[O-] | 231.3 |
| CCC(O)C[S] | CCC(O)C[S-] | 235.4 |
| CCC([O])CO | CCC([O-])CO | 240.8 |